Conformers, calculated (isolated molecules, atoms numbered as in the SMILES, hydrogens last, ±0.4 kJ/mol):

C#C[C@@](CO)(C(=O)O)c1cc2cn(C)nc2c(CO)n1:

{"conformer": "1", "shape": "C2-C3-C4-O5 175°; C3-C4-O5-H24 62°; C2-C3-C6-O7 35°; C3-C6-O8-H25 2°; C2-C3-C9-C10 -41°; hydrogen bond O5-H···N20 1.89 Å; hydrogen bond O8-H···O5 1.70 Å; hydrogen bond O19-H···N15 2.15 Å", "delta_e_kj_per_mol": 0.0}
{"conformer": "2", "shape": "C2-C3-C4-O5 178°; C3-C4-O5-H24 -68°; C2-C3-C6-O7 -114°; C3-C6-O8-H25 12°; C2-C3-C9-C10 116°; hydrogen bond O5-H···O7 2.10 Å; hydrogen bond O8-H···N20 1.77 Å", "delta_e_kj_per_mol": 4.8}
{"conformer": "3", "shape": "C2-C3-C4-O5 165°; C3-C4-O5-H24 61°; C2-C3-C6-O7 123°; C3-C6-O8-H25 -177°; C2-C3-C9-C10 -41°; hydrogen bond O5-H···N20 2.08 Å; hydrogen bond O19-H···N20 2.13 Å", "delta_e_kj_per_mol": 9.9}
{"conformer": "4", "shape": "C2-C3-C4-O5 -176°; C3-C4-O5-H24 -49°; C2-C3-C6-O7 -163°; C3-C6-O8-H25 178°; C2-C3-C9-C10 110°; hydrogen bond O5-H···O7 1.97 Å; hydrogen bond O19-H···N20 2.00 Å", "delta_e_kj_per_mol": 10.4}

C#C[C@@](CO)(Cc1ccsn1)[C@@H]1CCNC[C@H]1C(N)=O:

{"conformer": "1", "shape": "C2-C3-C4-O5 60°; C3-C4-O5-H24 -65°; C2-C3-C6-C7 179°; C3-C6-C7-C8 -101°; C2-C3-C12-C13 85°; C3 on C12 equatorial; C18 on C17 equatorial", "delta_e_kj_per_mol": 0.0}
{"conformer": "2", "shape": "C2-C3-C4-O5 -64°; C3-C4-O5-H24 60°; C2-C3-C6-C7 -62°; C3-C6-C7-C8 84°; C2-C3-C12-C13 -55°; hydrogen bond N19-H···O5 1.99 Å", "delta_e_kj_per_mol": 5.5}
{"conformer": "3", "shape": "C2-C3-C4-O5 -166°; C3-C4-O5-H24 -87°; C2-C3-C6-C7 -167°; C3-C6-C7-C8 -93°; C2-C3-C12-C13 72°; hydrogen bond O5-H···N11 2.18 Å", "delta_e_kj_per_mol": 5.8}
{"conformer": "4", "shape": "C2-C3-C4-O5 176°; C3-C4-O5-H24 -83°; C2-C3-C6-C7 -70°; C3-C6-C7-C8 89°; C2-C3-C12-C13 65°; hydrogen bond O5-H···N11 2.15 Å", "delta_e_kj_per_mol": 11.7}
{"conformer": "5", "shape": "C2-C3-C4-O5 -178°; C3-C4-O5-H24 -160°; C2-C3-C6-C7 73°; C3-C6-C7-C8 -46°; C2-C3-C12-C13 -164°; C3 on C12 equatorial; C18 on C17 equatorial", "delta_e_kj_per_mol": 17.9}